Computed geometry of NS(=O)(=O)c1cncc(Br)c1O[C@H](CO)C[C@H](O)F, C9H12BrFN2O5S (gas phase, Å, at the energy minimum)

Rotational constants (GHz): 0.361, 0.229, 0.170

31
NS(=O)(=O)c1cncc(Br)c1O[C@H](CO)C[C@H](O)F C9H12BrFN2O5S
O 0.3467 -0.0587 0.0582
C -1.2568 0.3444 1.8595
H 2.3877 0.5411 -1.2758
C -0.7728 -0.3545 0.7534
O -0.9815 -1.7563 -2.0812
H 2.4912 0.9420 1.2623
O -1.6534 -3.7836 -0.8212
C -0.2416 1.2337 -1.9213
H 1.2874 -2.2930 -0.9616
H -0.1179 2.2233 -2.3658
C -2.5555 -1.9398 1.1822
S -0.9302 -2.5587 -0.8948
N -3.0464 -1.2280 2.1979
H 0.8070 -3.8956 -0.6430
H -2.7688 0.4444 3.3665
N 0.6180 -2.9109 -0.5292
C 1.9765 1.4275 -0.7927
C 0.4896 1.2362 -0.5926
O 2.4829 2.9639 0.9021
H -1.7551 0.0555 -1.9555
H 0.0726 2.0078 0.0504
C 2.7315 1.6721 0.4879
H 2.1505 2.2828 -1.4466
C -2.3931 -0.1165 2.5208
H 0.2127 0.4973 -2.5876
C -1.4464 -1.5453 0.4481
H -3.0586 -2.8625 0.9304
O -1.6178 0.9878 -1.7572
H 2.8345 3.0792 1.7878
F 4.0878 1.5228 0.2317
Br -0.3809 1.8414 2.5870